# Conformers of C(=CCC1CCC1)=Cc1ccco1, calculated (isolated molecules, atoms numbered as in the SMILES, hydrogens last, from a machine-learned potential, ±0.4 kJ/mol)

conformer  shape                                                    ΔE (kJ/mol)
1          C1-C2-C3-C4 110°; C2-C3-C4-C5 -172°; C1-C8-C9-C10 -179°  0.00
2          C1-C2-C3-C4 109°; C2-C3-C4-C5 -66°; C1-C8-C9-C10 1°      1.11
3          C1-C2-C3-C4 110°; C2-C3-C4-C5 -173°; C1-C8-C9-C10 178°   1.93
4          C1-C2-C3-C4 -109°; C2-C3-C4-C5 173°; C1-C8-C9-C10 3°     3.23
5          C1-C2-C3-C4 118°; C2-C3-C4-C5 66°; C1-C8-C9-C10 -1°      3.90